Reaction thermochemistry (calculated, isolated molecules, 298.15 K, ±0.03 eV)

reaction,type,ΔH (eV),ΔG (eV)
O=C(O)C(CO)C(=O)O + CO (methanol) → COC(=O)C(CO)C(=O)O + O (water),esterification with methanol,-0.249,-0.246